Bond strengths (calculated, isolated molecules, 298.15 K, some bonds left out, from a machine-learned potential, ±0.6 kcal/mol)

O=C1CC1C1CO1:

{"bond": "C-H", "radicals_formed": "O=C1CC1C1[CH]O1 + [H]", "bond_dissociation_enthalpy_kcal_per_mol": 103.6}
{"bond": "C-H", "radicals_formed": "O=C1CC1[C]1CO1 + [H]", "bond_dissociation_enthalpy_kcal_per_mol": 101.2}
{"bond": "C-H", "radicals_formed": "O=C1C[C]1C1CO1 + [H]", "bond_dissociation_enthalpy_kcal_per_mol": 96.5}

O=C(O)c1cnccc1C1CC1:

{"bond": "C-H", "radicals_formed": "O=C(O)c1cnc[c]c1C1CC1 + [H]", "bond_dissociation_enthalpy_kcal_per_mol": 112.1}
{"bond": "C-C", "radicals_formed": "O=C(O)c1[c]ccnc1 + [CH]1CC1", "bond_dissociation_enthalpy_kcal_per_mol": 111.6}
{"bond": "O-H", "radicals_formed": "[O]C(=O)c1cnccc1C1CC1 + [H]", "bond_dissociation_enthalpy_kcal_per_mol": 108.8}
{"bond": "C-H", "radicals_formed": "O=C(O)c1[c]nccc1C1CC1 + [H]", "bond_dissociation_enthalpy_kcal_per_mol": 108.0}
{"bond": "C-H", "radicals_formed": "O=C(O)c1cnccc1C1[CH]C1 + [H]", "bond_dissociation_enthalpy_kcal_per_mol": 108.0}
{"bond": "C-H", "radicals_formed": "O=C(O)c1cn[c]cc1C1CC1 + [H]", "bond_dissociation_enthalpy_kcal_per_mol": 107.5}
{"bond": "C-O", "radicals_formed": "O=[C]c1cnccc1C1CC1 + [OH]", "bond_dissociation_enthalpy_kcal_per_mol": 107.2}
{"bond": "C-C", "radicals_formed": "O=[C]O + [c]1cnccc1C1CC1", "bond_dissociation_enthalpy_kcal_per_mol": 103.1}
{"bond": "C-H", "radicals_formed": "O=C(O)c1cnccc1[C]1CC1 + [H]", "bond_dissociation_enthalpy_kcal_per_mol": 97.8}

CSc1ccc(Cc2ccccc2)nc1:

{"bond": "C-H", "radicals_formed": "CSc1ccc(Cc2cc[c]cc2)nc1 + [H]", "bond_dissociation_enthalpy_kcal_per_mol": 112.8}
{"bond": "C-H", "radicals_formed": "CSc1c[c]c(Cc2ccccc2)nc1 + [H]", "bond_dissociation_enthalpy_kcal_per_mol": 112.8}
{"bond": "C-H", "radicals_formed": "CSc1ccc(Cc2[c]cccc2)nc1 + [H]", "bond_dissociation_enthalpy_kcal_per_mol": 112.5}
{"bond": "C-H", "radicals_formed": "CSc1ccc(Cc2c[c]ccc2)nc1 + [H]", "bond_dissociation_enthalpy_kcal_per_mol": 112.4}
{"bond": "C-H", "radicals_formed": "CSc1[c]cc(Cc2ccccc2)nc1 + [H]", "bond_dissociation_enthalpy_kcal_per_mol": 111.7}
{"bond": "C-H", "radicals_formed": "CSc1[c]nc(Cc2ccccc2)cc1 + [H]", "bond_dissociation_enthalpy_kcal_per_mol": 106.1}
{"bond": "C-H", "radicals_formed": "[CH2]Sc1ccc(Cc2ccccc2)nc1 + [H]", "bond_dissociation_enthalpy_kcal_per_mol": 94.2}
{"bond": "C-C", "radicals_formed": "[CH2]c1ccc(SC)cn1 + [c]1ccccc1", "bond_dissociation_enthalpy_kcal_per_mol": 90.8}
{"bond": "C-C", "radicals_formed": "CSc1cc[c]nc1 + [CH2]c1ccccc1", "bond_dissociation_enthalpy_kcal_per_mol": 87.8}
{"bond": "C-S", "radicals_formed": "C[S] + [c]1ccc(Cc2ccccc2)nc1", "bond_dissociation_enthalpy_kcal_per_mol": 86.7}
{"bond": "C-H", "radicals_formed": "CSc1ccc([CH]c2ccccc2)nc1 + [H]", "bond_dissociation_enthalpy_kcal_per_mol": 81.1}
{"bond": "C-S", "radicals_formed": "[CH3] + [S]c1ccc(Cc2ccccc2)nc1", "bond_dissociation_enthalpy_kcal_per_mol": 66.5}

CS(=O)(=O)c1ccc(C#N)c(C(F)(F)F)c1:

{"bond": "C-C", "radicals_formed": "CS(=O)(=O)c1cc[c]c(C(F)(F)F)c1 + [C]#N", "bond_dissociation_enthalpy_kcal_per_mol": 129.7}
{"bond": "C-F", "radicals_formed": "CS(=O)(=O)c1ccc(C#N)c([C](F)F)c1 + [F]", "bond_dissociation_enthalpy_kcal_per_mol": 116.6}
{"bond": "C-H", "radicals_formed": "CS(=O)(=O)c1[c]c(C(F)(F)F)c(C#N)cc1 + [H]", "bond_dissociation_enthalpy_kcal_per_mol": 116.2}
{"bond": "C-H", "radicals_formed": "CS(=O)(=O)c1[c]cc(C#N)c(C(F)(F)F)c1 + [H]", "bond_dissociation_enthalpy_kcal_per_mol": 115.5}
{"bond": "C-H", "radicals_formed": "CS(=O)(=O)c1c[c]c(C#N)c(C(F)(F)F)c1 + [H]", "bond_dissociation_enthalpy_kcal_per_mol": 115.5}
{"bond": "C-C", "radicals_formed": "CS(=O)(=O)c1c[c]c(C#N)cc1 + F[C](F)F", "bond_dissociation_enthalpy_kcal_per_mol": 107.6}
{"bond": "C-H", "radicals_formed": "[CH2]S(=O)(=O)c1ccc(C#N)c(C(F)(F)F)c1 + [H]", "bond_dissociation_enthalpy_kcal_per_mol": 104.4}
{"bond": "C-S", "radicals_formed": "C[S](=O)=O + N#Cc1cc[c]cc1C(F)(F)F", "bond_dissociation_enthalpy_kcal_per_mol": 80.7}
{"bond": "C-S", "radicals_formed": "[CH3] + N#Cc1ccc([S](=O)=O)cc1C(F)(F)F", "bond_dissociation_enthalpy_kcal_per_mol": 72.7}

CC1CCCC1Cc1ccccc1:

{"bond": "C-H", "radicals_formed": "CC1CCCC1Cc1cc[c]cc1 + [H]", "bond_dissociation_enthalpy_kcal_per_mol": 112.8}
{"bond": "C-H", "radicals_formed": "CC1CCCC1Cc1[c]cccc1 + [H]", "bond_dissociation_enthalpy_kcal_per_mol": 112.5}
{"bond": "C-H", "radicals_formed": "CC1CCCC1Cc1c[c]ccc1 + [H]", "bond_dissociation_enthalpy_kcal_per_mol": 112.4}
{"bond": "C-C", "radicals_formed": "[CH2]C1CCCC1C + [c]1ccccc1", "bond_dissociation_enthalpy_kcal_per_mol": 102.8}
{"bond": "C-H", "radicals_formed": "[CH2]C1CCCC1Cc1ccccc1 + [H]", "bond_dissociation_enthalpy_kcal_per_mol": 101.1}
{"bond": "C-H", "radicals_formed": "CC1CC[CH]C1Cc1ccccc1 + [H]", "bond_dissociation_enthalpy_kcal_per_mol": 96.6}
{"bond": "C-H", "radicals_formed": "CC1[CH]CCC1Cc1ccccc1 + [H]", "bond_dissociation_enthalpy_kcal_per_mol": 96.5}
{"bond": "C-H", "radicals_formed": "CC1C[CH]CC1Cc1ccccc1 + [H]", "bond_dissociation_enthalpy_kcal_per_mol": 96.2}
{"bond": "C-H", "radicals_formed": "CC1CCC[C]1Cc1ccccc1 + [H]", "bond_dissociation_enthalpy_kcal_per_mol": 95.7}
{"bond": "C-H", "radicals_formed": "C[C]1CCCC1Cc1ccccc1 + [H]", "bond_dissociation_enthalpy_kcal_per_mol": 95.1}
{"bond": "C-H", "radicals_formed": "CC1CCCC1[CH]c1ccccc1 + [H]", "bond_dissociation_enthalpy_kcal_per_mol": 87.6}
{"bond": "C-C", "radicals_formed": "[CH3] + [CH]1CCCC1Cc1ccccc1", "bond_dissociation_enthalpy_kcal_per_mol": 87.3}
{"bond": "C-C", "radicals_formed": "CC1[CH]CCC1 + [CH2]c1ccccc1", "bond_dissociation_enthalpy_kcal_per_mol": 74.9}

NCC(CO)CC(N)=O:

{"bond": "N-H", "radicals_formed": "[NH]C(=O)CC(CN)CO + [H]", "bond_dissociation_enthalpy_kcal_per_mol": 114.1}
{"bond": "O-H", "radicals_formed": "NCC(C[O])CC(N)=O + [H]", "bond_dissociation_enthalpy_kcal_per_mol": 107.0}
{"bond": "C-N", "radicals_formed": "NCC(CO)C[C]=O + [NH2]", "bond_dissociation_enthalpy_kcal_per_mol": 101.7}
{"bond": "N-H", "radicals_formed": "[NH]CC(CO)CC(N)=O + [H]", "bond_dissociation_enthalpy_kcal_per_mol": 100.1}
{"bond": "C-H", "radicals_formed": "NCC([CH]C(N)=O)CO + [H]", "bond_dissociation_enthalpy_kcal_per_mol": 98.5}
{"bond": "C-O", "radicals_formed": "[CH2]C(CN)CC(N)=O + [OH]", "bond_dissociation_enthalpy_kcal_per_mol": 97.1}
{"bond": "C-H", "radicals_formed": "NC[C](CO)CC(N)=O + [H]", "bond_dissociation_enthalpy_kcal_per_mol": 96.8}
{"bond": "C-H", "radicals_formed": "NCC([CH]O)CC(N)=O + [H]", "bond_dissociation_enthalpy_kcal_per_mol": 95.3}
{"bond": "C-H", "radicals_formed": "N[CH]C(CO)CC(N)=O + [H]", "bond_dissociation_enthalpy_kcal_per_mol": 93.4}
{"bond": "C-C", "radicals_formed": "[CH2]C(CN)CO + N[C]=O", "bond_dissociation_enthalpy_kcal_per_mol": 89.6}
{"bond": "C-C", "radicals_formed": "NC[CH]CO + [CH2]C(N)=O", "bond_dissociation_enthalpy_kcal_per_mol": 89.5}
{"bond": "C-N", "radicals_formed": "[NH2] + [CH2]C(CO)CC(N)=O", "bond_dissociation_enthalpy_kcal_per_mol": 88.4}
{"bond": "C-C", "radicals_formed": "NC[CH]CC(N)=O + [CH2]O", "bond_dissociation_enthalpy_kcal_per_mol": 87.9}
{"bond": "C-C", "radicals_formed": "[CH2]N + NC(=O)C[CH]CO", "bond_dissociation_enthalpy_kcal_per_mol": 83.7}

O=C(C=CCC(F)(F)F)CBr:

{"bond": "C-F", "radicals_formed": "O=C(C=CC[C](F)F)CBr + [F]", "bond_dissociation_enthalpy_kcal_per_mol": 127.6}
{"bond": "C-H", "radicals_formed": "O=C(C=[C]CC(F)(F)F)CBr + [H]", "bond_dissociation_enthalpy_kcal_per_mol": 109.5}
{"bond": "C-H", "radicals_formed": "O=C([C]=CCC(F)(F)F)CBr + [H]", "bond_dissociation_enthalpy_kcal_per_mol": 109.4}
{"bond": "C-C", "radicals_formed": "[CH]=CC(=O)CBr + [CH2]C(F)(F)F", "bond_dissociation_enthalpy_kcal_per_mol": 103.6}
{"bond": "C-C", "radicals_formed": "O=[C]CBr + [CH]=CCC(F)(F)F", "bond_dissociation_enthalpy_kcal_per_mol": 95.4}
{"bond": "C-H", "radicals_formed": "O=C([CH]Br)C=CCC(F)(F)F + [H]", "bond_dissociation_enthalpy_kcal_per_mol": 91.1}
{"bond": "C-H", "radicals_formed": "O=C(C=C[CH]C(F)(F)F)CBr + [H]", "bond_dissociation_enthalpy_kcal_per_mol": 86.5}
{"bond": "C-C", "radicals_formed": "[CH2]C=CC(=O)CBr + F[C](F)F", "bond_dissociation_enthalpy_kcal_per_mol": 82.0}
{"bond": "C-C", "radicals_formed": "O=[C]C=CCC(F)(F)F + [CH2]Br", "bond_dissociation_enthalpy_kcal_per_mol": 81.2}
{"bond": "C-Br", "radicals_formed": "[CH2]C(=O)C=CCC(F)(F)F + [Br]", "bond_dissociation_enthalpy_kcal_per_mol": 62.1}

CC(C)c1ccc2ccccc2c1:

{"bond": "C-H", "radicals_formed": "CC(C)c1ccc2ccc[c]c2c1 + [H]", "bond_dissociation_enthalpy_kcal_per_mol": 113.0}
{"bond": "C-H", "radicals_formed": "CC(C)c1ccc2[c]cccc2c1 + [H]", "bond_dissociation_enthalpy_kcal_per_mol": 113.0}
{"bond": "C-H", "radicals_formed": "CC(C)c1[c]c2ccccc2cc1 + [H]", "bond_dissociation_enthalpy_kcal_per_mol": 112.9}
{"bond": "C-H", "radicals_formed": "CC(C)c1c[c]c2ccccc2c1 + [H]", "bond_dissociation_enthalpy_kcal_per_mol": 112.8}
{"bond": "C-H", "radicals_formed": "CC(C)c1ccc2c[c]ccc2c1 + [H]", "bond_dissociation_enthalpy_kcal_per_mol": 112.8}
{"bond": "C-H", "radicals_formed": "CC(C)c1ccc2cc[c]cc2c1 + [H]", "bond_dissociation_enthalpy_kcal_per_mol": 112.7}
{"bond": "C-H", "radicals_formed": "CC(C)c1[c]cc2ccccc2c1 + [H]", "bond_dissociation_enthalpy_kcal_per_mol": 112.0}
{"bond": "C-H", "radicals_formed": "[CH2]C(C)c1ccc2ccccc2c1 + [H]", "bond_dissociation_enthalpy_kcal_per_mol": 101.5}
{"bond": "C-C", "radicals_formed": "C[CH]C + [c]1ccc2ccccc2c1", "bond_dissociation_enthalpy_kcal_per_mol": 101.2}
{"bond": "C-H", "radicals_formed": "C[C](C)c1ccc2ccccc2c1 + [H]", "bond_dissociation_enthalpy_kcal_per_mol": 86.3}
{"bond": "C-C", "radicals_formed": "[CH3] + C[CH]c1ccc2ccccc2c1", "bond_dissociation_enthalpy_kcal_per_mol": 75.6}